Electron affinities of radicals (computed, gas phase, 298.15 K, machine-learned potential, ±2 kJ/mol)

radical	anion	electron affinity (kJ/mol)
Nc1cncc(C(=O)OC2CCCC[N]C2)c1	Nc1cncc(C(=O)OC2CCCC[N-]C2)c1	116.0
[NH]c1cn[nH]n1	[NH-]c1cn[nH]n1	159.6
[NH]c1cnc(C(F)F)[nH]1	[NH-]c1cnc(C(F)F)[nH]1	173.4
Nc1cnn(C=N[O])n1	Nc1cnn(C=N[O-])n1	192.0
Nc1cnc(C[O])nn1	Nc1cnc(C[O-])nn1	205.6
[NH]c1cncc(C(=O)OC2CCCCNC2)c1	[NH-]c1cncc(C(=O)OC2CCCCNC2)c1	209.5
Nc1cncc(S(N)(=O)=O)c1N[O]	Nc1cncc(S(N)(=O)=O)c1N[O-]	211.2
[NH]c1cnc(C(O)c2ccccc2)cc1F	[NH-]c1cnc(C(O)c2ccccc2)cc1F	223.7
[NH]c1cncnc1S	[NH-]c1cncnc1S	232.5
NC1=CN=C(C(F)F)[N]1	Nc1cnc(C(F)F)[n-]1	239.7
[NH]c1cnn(C=NO)n1	[NH-]c1cnn(C=NO)n1	245.7
[NH]c1cncc(S(N)(=O)=O)c1NO	[NH-]c1cncc(S(N)(=O)=O)c1NO	250.8
NC1=N[N]N=C1	Nc1cn[n-]n1	254.5
Nc1cnc(C([O])c2ccccc2)cc1F	Nc1cnc(C([O-])c2ccccc2)cc1F	255.6
Nc1cncc(S(N)(=O)=O)c1[N]O	Nc1cncc(S(N)(=O)=O)c1[N-]O	262.1
[NH]c1cnc(CO)nn1	[NH-]c1cnc(CO)nn1	276.4
[NH]c1cncc(Cl)c1S(N)(=O)=O	[NH-]c1cncc(Cl)c1S(N)(=O)=O	276.9
Nc1cncnc1[S]	Nc1cncnc1[S-]	283.6
[NH]c1cnnc(OC(F)(F)F)c1	[NH-]c1cnnc(OC(F)(F)F)c1	295.7
NC1=C([N+](=O)[O-])[N]N=C1	Nc1cn[n-]c1[N+](=O)[O-]	305.6
[NH]S(=O)(=O)c1c(N)cncc1Cl	[NH-]S(=O)(=O)c1c(N)cncc1Cl	377.4
[NH]S(=O)(=O)c1cncc(N)c1NO	[NH-]S(=O)(=O)c1cncc(N)c1NO	396.0